Vibrations of CN[C@H]1CC[C@](O)(S)SC1, C6H13NOS2 (calculated, gas phase, harmonic)

Frequencies (harmonic, cm-1): 57, 95, 151, 181, 196, 213, 228, 253, 278, 331, 356, 376, 424, 430, 445, 464, 512, 607, 738, 769, 782, 819, 886, 906, 941, 995, 1000, 1024, 1078, 1098, 1128, 1150, 1157, 1188, 1196, 1263, 1282, 1284, 1336, 1341, 1370, 1394, 1405, 1459, 1463, 1477, 1494, 1497, 1504, 1530, 2694, 2990, 3024, 3041, 3046, 3048, 3077, 3098, 3112, 3114, 3123, 3517, 3802
Zero-point energy: 504 kJ/mol
Entropy at 298.15 K (vibrations below 60 cm^-1 counted as 60): 437.2 J/(mol K)
Rotational constants (GHz): 2.218, 0.559, 0.509